**Deprotonation enthalpies (calculated, isolated molecules, 298.15 K, ±0.02 eV)**

N#CCCC(=O)OCCO:

ion formed,atom,deprotonation enthalpy (eV)
N#CC[CH-]C(=O)OCCO,C,15.209
N#C[CH-]CC(=O)OCCO,C,15.488
N#CCCC(=O)OCC[O-],O,15.887

N#CCCOC(=O)CCF:

ion formed,atom,deprotonation enthalpy (eV)
N#CCCOC(=O)[CH-]CF,C,15.141

N#CCCOC(=O)CCO:

ion formed,atom,deprotonation enthalpy (eV)
N#CCCOC(=O)[CH-]CO,C,15.336
N#CCCOC(=O)CC[O-],O,15.607

N#CCOC(=O)CBr:

ion formed,atom,deprotonation enthalpy (eV)
N#CCOC(=O)[CH-]Br,C,15.078
N#C[CH-]OC(=O)CBr,C,15.542

N#CCOC(=O)CC#N:

ion formed,atom,deprotonation enthalpy (eV)
N#C[CH-]C(=O)OCC#N,C,14.221
N#C[CH-]OC(=O)CC#N,C,15.387

N#CCOC(=O)CC(=O)OO:

ion formed,atom,deprotonation enthalpy (eV)
N#CCOC(=O)[CH-]C(=O)OO,C,14.148
N#CCOC(=O)CC(=O)O[O-],O,14.750
N#C[CH-]OC(=O)CC(=O)OO,C,15.283

N#CCOC(=O)CC(F)(F)F:

ion formed,atom,deprotonation enthalpy (eV)
N#CCOC(=O)[CH-]C(F)(F)F,C,14.689
N#C[CH-]OC(=O)CC(F)(F)F,C,15.379

N#CCOC(=O)CC(N)=O:

ion formed,atom,deprotonation enthalpy (eV)
N#CCOC(=O)[CH-]C(N)=O,C,14.445
N#CCOC(=O)CC([NH-])=O,N,15.056
N#C[CH-]OC(=O)CC(N)=O,C,15.447

N#CCOC(=O)CCO:

ion formed,atom,deprotonation enthalpy (eV)
N#CCOC(=O)[CH-]CO,C,15.266
N#CCOC(=O)CC[O-],O,15.477
N#C[CH-]OC(=O)CCO,C,15.587

N#CCOC(=O)CCc1ccccc1:

ion formed,atom,deprotonation enthalpy (eV)
N#CCOC(=O)[CH-]Cc1ccccc1,C,15.368
N#C[CH-]OC(=O)CCc1ccccc1,C,15.740

N#CCOC(=O)CCl:

ion formed,atom,deprotonation enthalpy (eV)
N#CCOC(=O)[CH-]Cl,C,15.091
N#C[CH-]OC(=O)CCl,C,15.440

N#CCOC(=O)CN:

ion formed,atom,deprotonation enthalpy (eV)
N#CCOC(=O)[CH-]N,C,15.544
N#C[CH-]OC(=O)CN,C,15.729
N#CCOC(=O)C[NH-],N,16.269